Proton affinities, calculated (isolated molecules, 298.15 K, ±0.5 kcal/mol):

**COC(=O)CCCCOC(C)=O**

ion formed	atom	proton affinity (kcal/mol)
COC(=[OH+])CCCCOC(C)=O	O	217.0
COC(=O)CCCCOC(C)=[OH+]	O	213.2
C[OH+]C(=O)CCCCOC(C)=O	O	201.2

**COC(=O)CCCCON=O**

ion formed	atom	proton affinity (kcal/mol)
COC(=[OH+])CCCCON=O	O	203.1
C[OH+]C(=O)CCCCON=O	O	190.5

**COC(=O)CCCCP(=O)(O)O**

ion formed	atom	proton affinity (kcal/mol)
COC(=O)CCCCP(O)(O)=[OH+]	O	226.2
COC(=[OH+])CCCCP(=O)(O)O	O	223.9

**COC(=O)CCCCS(C)(=O)=O**

ion formed	atom	proton affinity (kcal/mol)
COC(=[OH+])CCCCS(C)(=O)=O	O	218.3
COC(=O)CCCCS(C)(=O)=[OH+]	O	208.7
C[OH+]C(=O)CCCCS(C)(=O)=O	O	200.5